## Isomers of C11H10N2O2S (calculated, isolated molecules, 298.15 K, machine-learned potential, ±0.7 kcal/mol)

isomer: enthalpy above the lowest of these (kcal/mol)
N#Cc1ccc(CC(=O)SCC(N)=O)cc1: 0.0
O=S(=O)(Nc1ccccc1)c1ccccn1: 24.7
O=S(=O)(Nc1ccccc1)c1ccncc1: 26.0
CS(=O)(=O)c1nccc(-c2ccccc2)n1: 26.6
CS(=O)(=O)c1cnc(-c2ccccc2)cn1: 29.6
CS(=O)(=O)c1ncc(-c2ccccc2)cn1: 29.7
C=C[C@@H](O)Cc1nc(C=O)cc2csnc12: 38.3
C=Cc1c(N)cc(O)cc1Sc1cnco1: 38.7
C[S@@](=O)[C@@](O)(C#N)Cc1ccc(C#N)cc1: 43.0
CS(=O)(=O)c1ccc(-c2ccccc2)nn1: 47.1
CS(=O)(=O)/C=C/C=N/c1ccc(C#N)cc1: 50.6
N#CCC#Cc1ccc(CS(N)(=O)=O)cc1: 57.1